Calculated tautomeric equilibria (gas phase, 298.15 K, from a machine-learned potential, ±1.9 kJ/mol)

tautomer A	tautomer B	ΔH (A to B) (kJ/mol)	ΔG (A to B) (kJ/mol)
N#Cc1cc(C(F)(F)F)[nH]n1	N#Cc1cc(C(F)(F)F)n[nH]1	-2	-2
NCN1CC(O)C=C1O	NCN1CC(O)CC1=O	-97	-100